Electron affinities of radicals, calculated (gas phase, 298.15 K, ±0.02 eV):

radical	anion	electron affinity (eV)
C=C([O])CC(C)C	C=C([O-])CC(C)C	1.896
[O]C(=O)C1CCCC1O	O=C([O-])C1CCCC1O	3.876
O=C(O)[C]1CCCC1O	O=C(O)[C-]1CCCC1O	1.893